Calculated conformers of c1cc2c(cn1)C[C@H]1CCCC[C@H]1CC2 (gas phase, atoms numbered as in the SMILES, hydrogens last, ±0.004 eV)

conformer: shape | relative energy (eV)
- 1: C7 on C8 equatorial; C14 on C13 axial | 0.000
- 2: differs in other angles | 0.265
- 3: differs in other angles | 0.293
- 4: differs in other angles | 0.321